Bonds broken and formed (computed, isolated molecules, 298.15 K, bond dissociation enthalpies in kJ/mol, ±2 kJ/mol)

NCOC(=O)NCC(=O)O + C -> CN + COC(=O)NCC(=O)O: ΔH 42 kJ/mol
  broken: N-C in NCOC(=O)NCC(=O)O 371, C-H in C 438
  formed: N-C in CN 352, C-H in COC(=O)NCC(=O)O 415